## Calculated deprotonation enthalpies of CC(=O)C1CC(F)CO1 (gas phase, 298.15 K, ±2 kJ/mol)

{"ion_formed": "[CH2-]C(=O)C1CC(F)CO1", "atom": "C", "deprotonation_enthalpy_kj_per_mol": 1501.4}
{"ion_formed": "CC(=O)[C-]1CC(F)CO1", "atom": "C", "deprotonation_enthalpy_kj_per_mol": 1528.2}